Proton affinities (calculated, isolated molecules, 298.15 K, machine-learned potential, ±2 kJ/mol)

**CC(=O)NC1CC(=O)N(S)C1**

ion formed: atom | proton affinity (kJ/mol)
- CC(=O)NC1CC(=[OH+])N(S)C1: O | 923
- CC(=[OH+])NC1CC(=O)N(S)C1: O | 879

**CC(=O)NC1CC(=O)N([N+](=O)[O-])C1**

- CC(=O)NC1CC(=[OH+])N([N+](=O)[O-])C1: O | 881
- CC(=[OH+])NC1CC(=O)N([N+](=O)[O-])C1: O | 852